# Reaction enthalpies from bond strengths, computed (gas phase, 298.15 K, bond dissociation enthalpies in kJ/mol, machine-learned potential, ±2 kJ/mol)

CCC(O)C(=O)OCS(C)(=O)=O + methane (C) → CCC(O)C(=O)OC + dimethyl sulfone (CS(C)(=O)=O)
Broken: O-C in CCC(O)C(=O)OCS(C)(=O)=O 375.5, C-H in methane (C) 438.0
Formed: O-C in CCC(O)C(=O)OC 377.1, C-H in dimethyl sulfone (CS(C)(=O)=O) 437.7
ΔH = 813.5 - 814.8 = -1.3 kJ/mol

CCCOC(=O)C(O)CC + hydrogen peroxide (OO) → ethanol (CCO) + CCCOC(=O)C(O)O
Broken: C-C in CCCOC(=O)C(O)CC 317.5, O-O in hydrogen peroxide (OO) 209.5
Formed: C-O in ethanol (CCO) 392.7, C-O in CCCOC(=O)C(O)O 353.2
ΔH = 527.0 - 745.9 = -218.9 kJ/mol

CCCOC(=O)C(O)N(C)C + hydrogen chloride (Cl) → chloromethane (CCl) + CCOC(=O)C(O)N(C)C
Broken: C-C in CCCOC(=O)C(O)N(C)C 381.5, Cl-H in hydrogen chloride (Cl) 431.1
Formed: C-Cl in chloromethane (CCl) 349.7, C-H in CCOC(=O)C(O)N(C)C 430.3
ΔH = 812.6 - 780.0 = 32.6 kJ/mol

CCCOC(=O)C(O)NC(C)=O + chloromethane (CCl) → CCCOC(C)=O + CC(=O)NC(O)Cl
Broken: C-C in CCCOC(=O)C(O)NC(C)=O 356.2, C-Cl in chloromethane (CCl) 349.7
Formed: C-C in CCCOC(C)=O 393.0, C-Cl in CC(=O)NC(O)Cl 331.9
ΔH = 705.9 - 724.9 = -19.0 kJ/mol

CCCOC(=O)C(O)S + water (O) → hydrogen peroxide (OO) + CCCOC(=O)CS
Broken: O-C in CCCOC(=O)C(O)S 338.0, O-H in water (O) 496.4
Formed: O-O in hydrogen peroxide (OO) 209.5, C-H in CCCOC(=O)CS 351.7
ΔH = 834.4 - 561.2 = 273.2 kJ/mol